# Calculated vibrations (gas phase, harmonic)

## CSc1cccc(N(O)[P@@](C)C/C=N\O)c1, C10H15N2O2PS

Frequencies (harmonic, cm-1): 18, 22, 39, 70, 91, 122, 150, 170, 174, 190, 201, 222, 230, 256, 282, 307, 326, 350, 381, 420, 427, 444, 454, 503, 526, 581, 616, 667, 676, 699, 707, 719, 739, 776, 781, 861, 871, 880, 886, 896, 901, 915, 965, 976, 983, 987, 1008, 1036, 1043, 1110, 1133, 1189, 1197, 1212, 1277, 1310, 1314, 1335, 1343, 1360, 1380, 1449, 1459, 1467, 1473, 1477, 1478, 1496, 1518, 1615, 1637, 1710, 3037, 3045, 3056, 3126, 3127, 3136, 3142, 3146, 3179, 3184, 3189, 3221, 3244, 3647, 3841
Zero-point energy: 152.7 kcal/mol
Entropy at 298.15 K (vibrations below 60 cm^-1 counted as 60): 560.9 J/(mol K)
Rotational constants (GHz): 0.744, 0.216, 0.209

## F[C@@H]1CCC[C@@H](Br)CS[C@@H]1F, C7H11BrF2S

Frequencies (harmonic, cm-1): 55, 98, 121, 158, 196, 223, 247, 270, 298, 330, 365, 409, 440, 500, 517, 636, 672, 710, 787, 812, 844, 885, 899, 953, 981, 1000, 1057, 1072, 1108, 1122, 1146, 1180, 1197, 1219, 1243, 1286, 1297, 1320, 1334, 1350, 1363, 1384, 1401, 1406, 1426, 1464, 1491, 1495, 1520, 3034, 3054, 3071, 3074, 3079, 3082, 3084, 3090, 3105, 3123, 3140
Zero-point energy: 110.4 kcal/mol
Entropy at 298.15 K (vibrations below 60 cm^-1 counted as 60): 440.1 J/(mol K)
Rotational constants (GHz): 1.369, 0.375, 0.324

## F[C@@H]1CCC[C@H](Br)CS[C@@H]1F, C7H11BrF2S

Frequencies (harmonic, cm-1): 48, 108, 119, 186, 189, 222, 253, 268, 295, 328, 342, 390, 415, 487, 556, 631, 674, 728, 783, 810, 824, 876, 902, 964, 982, 996, 1058, 1084, 1092, 1144, 1163, 1174, 1185, 1237, 1242, 1282, 1294, 1320, 1335, 1350, 1385, 1388, 1405, 1414, 1425, 1473, 1483, 1494, 1519, 3035, 3041, 3067, 3078, 3083, 3084, 3092, 3093, 3103, 3126, 3160
Zero-point energy: 110.5 kcal/mol
Entropy at 298.15 K (vibrations below 60 cm^-1 counted as 60): 439.3 J/(mol K)
Rotational constants (GHz): 1.207, 0.391, 0.344